**Computed geometry and vibrations (gas phase, Å, at the energy minimum)**

**O=C(Cc1cccs1)[C@@]12CCCO[C@@H]1Nc1cn[nH]c12, C14H15N3O2S**

Frequencies (harmonic, cm-1): 25, 46, 68, 89, 93, 106, 142, 162, 213, 242, 245, 275, 324, 346, 355, 393, 415, 434, 481, 495, 507, 528, 557, 580, 590, 629, 651, 673, 686, 707, 715, 738, 762, 787, 827, 842, 847, 870, 878, 891, 900, 915, 935, 971, 978, 1002, 1020, 1041, 1060, 1088, 1093, 1097, 1108, 1124, 1132, 1161, 1172, 1193, 1233, 1242, 1255, 1267, 1276, 1304, 1326, 1329, 1342, 1364, 1372, 1386, 1392, 1397, 1412, 1420, 1468, 1475, 1482, 1483, 1499, 1513, 1568, 1573, 1621, 1755, 2991, 3038, 3047, 3049, 3054, 3089, 3103, 3113, 3118, 3200, 3222, 3255, 3262, 3555, 3655
Zero-point energy: 175.4 kcal/mol
Entropy at 298.15 K (vibrations below 60 cm^-1 counted as 60): 538.0 J/(mol K)
Rotational constants (GHz): 0.578, 0.280, 0.246

35
C14H15N3O2S
S 1.16 1.65 -3.06
C -0.98 -1.34 3.16
C 0.92 -0.54 1.99
H -0.55 -1.47 -2.57
H -0.85 -2.51 0.67
C -1.91 -1.18 1.98
C -0.00 0.85 0.39
H -1.75 -1.25 -0.18
C 0.69 2.90 0.80
H 2.63 -1.12 -1.84
C 0.93 0.09 -2.39
H -0.58 2.36 -4.61
H -2.32 -0.17 1.99
O 1.31 -2.50 -0.28
H -0.55 -2.34 3.18
O 0.05 -0.36 3.09
C 1.13 -1.31 -0.36
H 2.39 0.34 -0.85
H -2.75 -1.88 2.07
C 0.90 1.55 1.13
N 1.72 0.68 1.89
H -1.85 0.09 -4.26
C -0.28 1.55 -3.97
C 0.15 -0.62 0.61
C -0.92 0.36 -3.77
H 1.95 1.02 2.81
H 1.18 3.79 1.16
C 1.88 -0.47 -1.38
H -1.37 1.59 -1.07
H 1.54 -1.42 2.15
H -1.49 -1.16 4.11
N -0.71 1.75 -0.33
C -1.14 -1.45 0.70
C -0.22 -0.48 -2.86
N -0.30 3.01 -0.10

**O=C(Cc1ccn(C#Cc2ccccc2)n1)[C@@H]1CCSCS1, C17H16N2OS2**

Frequencies (harmonic, cm-1): 6, 13, 20, 40, 46, 62, 79, 86, 129, 133, 156, 214, 230, 252, 265, 296, 306, 319, 329, 352, 397, 406, 412, 465, 495, 520, 534, 558, 613, 621, 631, 652, 668, 688, 696, 701, 720, 763, 765, 775, 785, 814, 831, 833, 856, 871, 916, 927, 931, 952, 988, 997, 1006, 1016, 1023, 1027, 1049, 1067, 1088, 1099, 1124, 1143, 1174, 1181, 1199, 1206, 1212, 1221, 1241, 1249, 1284, 1295, 1308, 1325, 1338, 1354, 1362, 1402, 1426, 1430, 1447, 1466, 1467, 1471, 1478, 1501, 1539, 1581, 1620, 1651, 1751, 2328, 3023, 3045, 3060, 3073, 3082, 3086, 3128, 3132, 3140, 3185, 3192, 3200, 3207, 3213, 3266, 3284
Zero-point energy: 185.2 kcal/mol
Entropy at 298.15 K (vibrations below 60 cm^-1 counted as 60): 621.7 J/(mol K)
Rotational constants (GHz): 0.464, 0.094, 0.087

38
C17H16N2OS2
C -1.17 2.87 -0.03
H 3.00 -3.62 -1.35
H 2.38 2.54 -0.62
S 1.17 -5.03 -2.00
C 2.40 -1.39 1.99
H -5.54 4.04 0.71
C 0.18 -4.16 0.46
C 2.08 -3.48 -1.91
H 1.91 -5.45 0.24
C 2.17 1.69 0.00
N 0.91 1.45 0.45
C -4.63 4.21 0.16
H 0.36 -6.21 -0.15
O 2.97 -3.56 1.19
H -1.38 4.82 -1.84
H 1.76 -1.45 2.87
H -3.38 6.19 -2.29
C 0.94 -5.29 -0.23
C 2.96 0.69 0.51
H 2.33 -3.19 -2.93
N 0.84 0.34 1.23
H -3.53 2.67 1.18
H 0.04 -4.44 1.51
C -3.50 3.44 0.42
C -3.42 5.42 -1.54
C -2.32 3.66 -0.30
H -5.47 5.80 -1.02
H 0.14 -2.05 0.87
H 4.01 0.55 0.36
C 2.08 -0.12 1.26
C 2.15 -2.67 1.19
H 3.44 -1.40 2.30
S 1.14 -2.11 -1.22
C 0.83 -2.77 0.45
H -0.80 -4.06 0.01
C -0.19 2.19 0.20
C -2.29 4.66 -1.28
C -4.59 5.21 -0.82